Computed geometry (isolated molecules, Å, at the energy minimum):

Cc1cc(C=O)cc(/C=N\O)c1, C9H9NO2

21
Cc1cc(C=O)cc(/C=N\O)c1
C 0.4667 0.6489 -0.7702
C 1.1501 0.1713 0.3558
C -1.5479 -0.5317 -0.0273
C 0.4882 -0.6458 1.2635
H 2.1834 0.4279 0.5191
C -0.8484 -0.9983 1.0774
H -3.2289 -0.9777 -1.2910
H -1.3217 -1.6406 1.8084
C -0.8737 0.2839 -0.9364
H 2.2773 -0.7999 2.5124
N 2.1908 2.0267 -1.9835
C -2.9965 -0.8717 -0.2330
C 1.2308 -1.1451 2.4418
C 1.0313 1.5074 -1.8164
H -1.4070 0.6475 -1.8072
H -3.2543 -1.8003 0.2716
O 0.7612 -1.8757 3.2837
H 3.8833 2.1760 -1.2500
H -3.6360 -0.0858 0.1698
H 0.3572 1.7730 -2.6223
O 3.0939 1.7101 -0.9660

Rotational constants (GHz): 1.211, 0.683, 0.438

CC(=O)Oc1cccnc1N, C7H8N2O2

19
CC(=O)Oc1cccnc1N
C 2.7681 0.4576 0.4704
C -2.7870 -1.4176 1.0949
N 1.6320 1.2019 -1.5062
C 0.5235 0.5773 -1.1122
H -3.7622 -0.9562 1.1963
O -0.5840 -0.9576 0.4518
C -1.7893 -0.3837 0.6755
C 1.6181 -0.2092 0.8822
N -0.5617 0.6173 -1.9665
H 3.6695 0.4406 1.0628
H -2.4792 -1.8531 2.0434
H 3.5933 1.6514 -1.1129
H -2.8174 -2.2169 0.3581
O -2.0016 0.7923 0.5437
C 2.7215 1.1330 -0.7365
H 1.5861 -0.7827 1.7974
H -1.4375 0.8037 -1.5028
C 0.4957 -0.1544 0.0874
H -0.3879 1.2562 -2.7268

Rotational constants (GHz): 2.426, 0.808, 0.663

CO[C@@](O)(Cc1cccs1)Oc1ccccc1, C13H14O3S

31
CO[C@@](O)(Cc1cccs1)Oc1ccccc1
H 0.9812 -1.1447 0.8316
H -3.4116 -1.8462 -0.1763
C 0.0218 -0.0004 -1.4347
H -0.0353 -1.5591 2.2066
H -2.0191 0.5987 1.5572
C -2.5135 -2.2190 -0.6619
C 0.1440 -0.8081 1.4394
H 1.5933 2.0796 -3.5938
H 0.1715 2.7972 4.5169
C -0.0255 0.9592 3.2949
H -0.6562 0.3604 3.9358
C 0.4383 0.5065 2.0869
H 1.7054 3.7532 2.6102
H -2.3618 -1.6975 -1.6065
O -0.9953 0.1257 -0.5199
H 2.1633 -2.1151 -2.9682
C 0.6675 -1.1935 -1.7507
H -0.1592 2.0868 -1.8362
C 1.6612 -1.1881 -2.7283
C 1.3396 1.1623 -3.0816
O -2.2171 -0.3028 1.2831
C -1.1207 -0.7722 0.5776
S 1.4282 1.6954 1.3348
C 2.0022 -0.0212 -3.3970
C 0.3576 1.1763 -2.1029
H 2.7712 -0.0316 -4.1556
C 1.2260 2.7893 2.6342
C 0.4244 2.2703 3.6102
H 0.3974 -2.1099 -1.2515
O -1.3767 -2.0662 0.1866
H -2.6021 -3.2853 -0.8409

Rotational constants (GHz): 0.594, 0.374, 0.259

Nc1ccc(C(F)F)[nH]1, C5H6F2N2

15
Nc1ccc(C(F)F)[nH]1
N 0.1365 -2.0347 1.6836
C 0.0272 0.5799 -0.7196
H 0.4230 -1.9325 2.6447
H 0.2210 -1.5251 -0.9069
H -0.7387 -2.5393 1.6612
H -0.0617 0.7861 2.5672
C -0.0166 1.3688 0.4010
H -0.0667 2.4442 0.4066
H 0.1099 2.0276 -2.2820
N 0.0658 -0.7313 -0.3123
F 1.0105 0.3281 -2.8276
C 0.0069 0.9542 -2.1419
C 0.0446 -0.7841 1.0505
F -1.1484 0.5539 -2.7543
C -0.0133 0.5043 1.5300

Rotational constants (GHz): 3.503, 1.002, 0.903

O=C(CF)CC(=O)CCl, C5H6ClFO2

15
O=C(CF)CC(=O)CCl
H -0.5395 0.4581 2.3704
Cl -1.4473 1.9595 0.8131
F -0.1364 -0.8206 -2.7515
H 0.4046 0.9782 -1.0667
C 0.7725 0.2013 -0.3958
H 1.7114 -0.1679 -0.8092
C -0.1273 1.2874 1.8016
C -0.2272 -0.9291 -0.3619
C 1.0365 0.7650 0.9797
H 0.2336 2.0630 2.4677
C -0.7675 -1.4270 -1.6858
O -0.6051 -1.4518 0.6603
H -0.6202 -2.5033 -1.7493
O 2.1444 0.7888 1.4590
H -1.8326 -1.2016 -1.7314

Rotational constants (GHz): 1.752, 0.911, 0.758

N#C[C@@H](N)C[C@H]1CO1, C5H8N2O

16
N#C[C@@H](N)C[C@H]1CO1
C -0.7832 0.3998 1.9695
H -0.2843 -1.3954 -0.8596
C 0.0479 -0.9306 0.0682
C 1.8815 0.0502 -1.4642
C -1.1874 -0.3245 0.7403
H 1.6702 -0.7242 -2.1906
N -0.4672 0.9824 2.9178
O 0.8329 1.0067 -1.2882
H -1.8377 -1.1386 1.0622
H 1.5682 0.5589 0.6408
N -1.9226 0.4950 -0.2077
H -1.3065 1.1689 -0.6440
H 2.8775 0.4711 -1.4884
H 0.4668 -1.7020 0.7158
C 1.1136 0.0854 -0.2230
H -2.6696 0.9971 0.2511

Rotational constants (GHz): 3.490, 1.417, 1.250